**Calculated effects of one substituent (gas phase, 298.15 K, ±2 kJ/mol)**

Bond dissociation enthalpy

{"substituent": "2-furyl", "molecule": "NC(O)([SiH3])Cc1ccco1", "product": "NC(O)([SiH3])[CH]c1ccco1 + [H]", "bond_dissociation_enthalpy_kj_per_mol": 360}
{"substituent": "4-aminophenyl", "molecule": "Nc1ccc(CC(N)(O)[SiH3])cc1", "product": "Nc1ccc([CH]C(N)(O)[SiH3])cc1 + [H]", "bond_dissociation_enthalpy_kj_per_mol": 370}
{"substituent": "4-chlorophenyl", "molecule": "NC(O)([SiH3])Cc1ccc(Cl)cc1", "product": "NC(O)([SiH3])[CH]c1ccc(Cl)cc1 + [H]", "bond_dissociation_enthalpy_kj_per_mol": 372}
{"substituent": "4-methylphenyl", "molecule": "Cc1ccc(CC(N)(O)[SiH3])cc1", "product": "Cc1ccc([CH]C(N)(O)[SiH3])cc1 + [H]", "bond_dissociation_enthalpy_kj_per_mol": 378}
{"substituent": "hydroxy", "molecule": "NC(O)([SiH3])CO", "product": "NC(O)([SiH3])[CH]O + [H]", "bond_dissociation_enthalpy_kj_per_mol": 385}
{"substituent": "methoxy", "molecule": "COCC(N)(O)[SiH3]", "product": "CO[CH]C(N)(O)[SiH3] + [H]", "bond_dissociation_enthalpy_kj_per_mol": 399}
{"substituent": "phenoxy", "molecule": "NC(O)([SiH3])COc1ccccc1", "product": "NC(O)([SiH3])[CH]Oc1ccccc1 + [H]", "bond_dissociation_enthalpy_kj_per_mol": 403}
{"substituent": "H", "molecule": "CC(N)(O)[SiH3]", "product": "[CH2]C(N)(O)[SiH3] + [H]", "bond_dissociation_enthalpy_kj_per_mol": 418}
{"substituent": "acetoxy", "molecule": "CC(=O)OCC(N)(O)[SiH3]", "product": "CC(=O)O[CH]C(N)(O)[SiH3] + [H]", "bond_dissociation_enthalpy_kj_per_mol": 419}

Hydrolysis of the acyl chloride with O

{"substituent": "dihydroxyboryl", "molecule": "O=C(Cl)CB(O)O", "product": "O=C(O)CB(O)O + Cl", "reaction_enthalpy_kj_per_mol": -46}
{"substituent": "cyano", "molecule": "N#CCC(=O)Cl", "product": "N#CCC(=O)O + Cl", "reaction_enthalpy_kj_per_mol": -45}
{"substituent": "cyanomethyl", "molecule": "N#CCCC(=O)Cl", "product": "N#CCCC(=O)O + Cl", "reaction_enthalpy_kj_per_mol": -43}
{"substituent": "bromo", "molecule": "O=C(Cl)CBr", "product": "O=C(O)CBr + Cl", "reaction_enthalpy_kj_per_mol": -41}
{"substituent": "2-oxopropyl", "molecule": "CC(=O)CCC(=O)Cl", "product": "CC(=O)CCC(=O)O + Cl", "reaction_enthalpy_kj_per_mol": -40}
{"substituent": "acetoxy", "molecule": "CC(=O)OCC(=O)Cl", "product": "CC(=O)OCC(=O)O + Cl", "reaction_enthalpy_kj_per_mol": -39}
{"substituent": "benzyl", "molecule": "O=C(Cl)CCc1ccccc1", "product": "O=C(O)CCc1ccccc1 + Cl", "reaction_enthalpy_kj_per_mol": -39}
{"substituent": "4-fluorophenyl", "molecule": "O=C(Cl)Cc1ccc(F)cc1", "product": "O=C(O)Cc1ccc(F)cc1 + Cl", "reaction_enthalpy_kj_per_mol": -38}
{"substituent": "ethyl", "molecule": "CCCC(=O)Cl", "product": "CCCC(=O)O + Cl", "reaction_enthalpy_kj_per_mol": -38}
{"substituent": "cyclopropyl", "molecule": "O=C(Cl)CC1CC1", "product": "O=C(O)CC1CC1 + Cl", "reaction_enthalpy_kj_per_mol": -37}
{"substituent": "amino", "molecule": "NCC(=O)Cl", "product": "NCC(=O)O + Cl", "reaction_enthalpy_kj_per_mol": -37}
{"substituent": "silyl", "molecule": "O=C(Cl)C[SiH3]", "product": "O=C(O)C[SiH3] + Cl", "reaction_enthalpy_kj_per_mol": -35}